**Tautomers (computed, gas phase, 298.15 K, from a machine-learned potential, ±0.4 kcal/mol)**

tautomer A: tautomer B; ΔH (A to B) (kcal/mol); ΔG (A to B) (kcal/mol)
Oc1cccnc1-c1ccccc1: O=C1CC=CN=C1c1ccccc1; 21.4; 20.7
Oc1cccnc1Br: O=C1CC=CN=C1Br; 23.6; 22.6
Oc1cccnc1Cl: O=C1CC=CN=C1Cl; 23.5; 22.5
Oc1ncccc1Cc1ccccc1: O=c1[nH]cccc1Cc1ccccc1; -1.2; -1.4
Oc1ncccc1S: O=c1[nH]cccc1S; -2.2; -1.8
Oc1ncccc1S: O=C1NC=CCC1=S; 20.6; 20.2
Oc1ncccc1S: OC1=NC=CCC1=S; 27.0; 27.0
Sc1ccccn1: S=c1cccc[nH]1; 1.5; 1.9
Sc1ccccn1: S=C1CC=CC=N1; 28.3; 28.1